Geometry (computed, isolated molecules, Å, at the energy minimum)

37
C11H13BClF2N3O5S
H 0.6256 1.1479 2.1409
Cl -2.6671 1.9977 2.7366
B -0.5997 -0.3430 2.0679
H -0.7278 -1.5479 3.5655
C -1.8013 -2.3716 -1.2628
C 1.6713 -1.6440 -2.0938
O 0.3906 0.3599 2.6479
F 5.0079 1.9922 0.8168
H -3.5293 1.9092 0.5391
C -2.5543 -2.1133 0.0311
H 2.4214 -2.0322 -2.7673
N 1.0576 -0.0880 -0.4127
F 4.2963 3.2790 -0.7678
O -1.4265 1.8943 -1.2011
C -0.4498 -1.7268 -1.2494
C 1.9587 -0.5688 -1.2616
H -2.0870 -2.6485 0.8562
N 3.3672 1.2294 -0.5527
C 4.5471 1.9858 -0.4587
H -3.1927 -0.4242 1.2112
C -2.6513 2.3371 1.0097
H -1.6677 -3.4348 -1.4547
H -2.6056 3.4111 0.8451
N 0.4728 -2.2210 -2.0815
O -0.0539 2.3648 0.8105
H 2.5408 1.5183 -0.0482
H -2.3605 -1.9650 -2.1104
O -1.1347 -1.4183 2.7048
C -2.5776 -0.6199 0.3339
S -1.1809 1.7112 0.1985
H -3.5780 -2.4756 -0.0554
C -1.1601 -0.0627 0.5758
H -3.0256 -0.1082 -0.5229
O 4.2162 -0.3536 -1.9647
C -0.1496 -0.6477 -0.4029
H 5.3073 1.5831 -1.1188
C 3.3004 0.0942 -1.3042

Structure: O=C(NC(F)F)c1cnc2c(n1)[C@@](B(O)O)(S(=O)(=O)CCl)CCC2

20
C4H13N2P
H -0.2596 -0.2563 2.5115
C -0.2486 -0.2824 1.4165
C 1.4094 -1.0702 -1.1766
H -1.5075 0.2953 -0.2215
H -2.7714 -0.5660 2.2663
N -2.6754 -0.5625 1.2588
P 1.2100 0.7233 0.8834
H 0.0153 1.0824 -2.0865
H 2.1707 -0.1397 1.4600
H 0.3811 -1.4140 -1.3434
H -1.6480 1.3266 1.1949
H 1.8703 -1.7169 -0.4322
N 1.4737 0.3096 -0.7390
H 1.1210 2.2672 -1.3688
H 1.9566 -1.1812 -2.1143
C -1.5481 0.2840 0.8702
H -3.5404 -0.1925 0.8877
C 1.0477 1.2534 -1.7560
H 1.6957 1.1677 -2.6303
H -0.1524 -1.3277 1.1194

Structure: CN(C)[P@@H]CCN

19
C6H8N2O3
C -1.1260 -0.7070 0.0372
O -0.0167 0.1245 0.3991
H 1.4002 1.8804 1.5802
H 1.8437 1.8265 -0.1168
H -1.9617 -0.4999 0.7028
C 0.9350 3.6099 0.4993
O 0.5836 -1.8850 -1.8873
C 1.0753 2.1616 0.5792
H -1.2909 2.9383 -0.1467
O 1.0723 -3.5862 -0.5144
H -0.2515 -2.3256 1.1624
C -0.2180 1.4439 0.2575
C -0.6525 -2.1303 0.1696
C 0.3859 -2.4800 -0.8625
H 1.6884 -3.7627 -1.2366
N -1.3312 1.9253 -0.0939
N 0.7830 4.7531 0.4285
H -1.4938 -2.8105 0.0248
H -1.4252 -0.4763 -0.9825

Structure: N#CCC(=N)OCCC(=O)O